Calculated enthalpies of isomers (isolated molecules, 298.15 K):

**C16H23NO4S (±1.3 kJ/mol)**

isomer: ΔH relative to the lowest isomer listed (kJ/mol)
- CO[C@H]1CCCC[C@H]1[C@@H](NC(=O)c1ccccc1)S(C)(=O)=O: 0.0
- CO[C@H]1CCCC[C@@H]1[C@@H](NC(=O)c1ccccc1)S(C)(=O)=O: 4.8
- CO[C@H]1CCCC[C@@H]1[C@H](NC(=O)c1ccccc1)S(C)(=O)=O: 14.8
- CO[C@H]1CCCC[C@H]1[C@H](NC(=O)c1ccccc1)S(C)(=O)=O: 26.5

**C9H12O3 (±0.9 kJ/mol)**

- CC#C[C@H](O)/C=C/C(=O)COC: 0.0
- CC#C[C@H](O)/C=C\C(=O)COC: 2.4

**C10H19N6O3PS (±1.3 kJ/mol)**

- C[P@](CC(N)=O)C[C@@H](CCO)n1nnc(SCC(N)=O)n1: 0.0
- C[P@](CC(N)=O)C[C@H](CCO)n1nnc(SCC(N)=O)n1: 7.8

**C10H15NO2 (±1 kJ/mol)**

- C=CC/C=C/CO[C@H](C=C)C(N)=O: 0.0
- C=CC/C=C\CO[C@H](C=C)C(N)=O: 4.8

**C8H9NO3 (±0.9 kJ/mol)**

- C=C[C@H](OC/C=C/C#N)C(=O)O: 0.0
- C=C[C@H](OC/C=C\C#N)C(=O)O: 0.8

**C9H12N2 (±2 kJ/mol)**

- CCC(=N)Cc1ccncc1: 0.0
- Nc1ccc([C@H]2C[C@@H]2N)cc1: 37.8
- C[C@H]1N[C@@H]1c1ccc(N)cc1: 42.2
- N[C@H]1N[C@@H]1Cc1ccccc1: 61.0
- CC[C@H]1N[C@H]1c1ccncc1: 68.3
- Cc1ccc(N2C[C@H]2N)cc1: 68.9
- NC[C@H]1N[C@@H]1c1ccccc1: 74.6
- NC[N@]1C[C@H]1c1ccccc1: 80.6
- C/N=N/Cc1ccc(C)cc1: 86.2
- N[C@H]1C[N@]1Cc1ccccc1: 88.3
- C/N=N/CCc1ccccc1: 91.2
- N[N@]1C[C@H]1Cc1ccccc1: 155.6

**C7H12S (±0.8 kJ/mol)**

- C=C[C@H]1CCC[C@@H]1S: 0.0
- C=C[C@H]1CCC[C@H]1S: 5.1

**C4H5N3O3 (±1.9 kJ/mol)**

- NC(=O)[C@H]1NC(=O)NC1=O: 0.0
- N#CNC(=O)NCC(=O)O: 117.9
- NN1C(=O)CC(=O)NC1=O: 124.8
- O=C(O)N(O)c1cc[nH]n1: 315.7
- NCc1coc([N+](=O)[O-])n1: 540.4